Computed heats of reaction (gas phase, 298.15 K, from a machine-learned potential, ±0.6 kcal/mol)

reaction: heat of reaction (kcal/mol)
CC(=O)Nc1ccc2ccc(CO)nc2c1 + ClCl ⇌ CC(=O)Nc1cc2nc(CO)ccc2cc1Cl + Cl: -29.3
CC(C)(N)CC=O + CO ⇌ COC(O)CC(C)(C)N: -12.8
C=Cc1ccc(C)[nH]1 + [H][H] ⇌ CCc1ccc(C)[nH]1: -26.0